Calculated conformers (isolated molecules, atoms numbered as in the SMILES, hydrogens last, ±0.4 kJ/mol):

**C=CC[C@@H](C(=O)NCF)[N+](=O)[O-]**

conformer: shape | energy above the lowest (kJ/mol)
1: C1-C2-C3-C4 112°; C2-C3-C4-C5 175°; C3-C4-C5-O6 -86°; C4-C5-N7-C8 -172°; C5-N7-C8-F9 88°; hydrogen bond N7-H···O12 2.03 Å | 0.00
2: C1-C2-C3-C4 111°; C2-C3-C4-C5 72°; C3-C4-C5-O6 -3°; C4-C5-N7-C8 175°; C5-N7-C8-F9 -92°; hydrogen bond N7-H···O11 2.20 Å | 5.19
3: C1-C2-C3-C4 -7°; C2-C3-C4-C5 172°; C3-C4-C5-O6 -92°; C4-C5-N7-C8 177°; C5-N7-C8-F9 -91°; hydrogen bond N7-H···O12 2.06 Å | 5.97
4: C1-C2-C3-C4 -120°; C2-C3-C4-C5 57°; C3-C4-C5-O6 -102°; C4-C5-N7-C8 178°; C5-N7-C8-F9 -87°; hydrogen bond N7-H···O11 2.05 Å | 6.41
5: C1-C2-C3-C4 119°; C2-C3-C4-C5 60°; C3-C4-C5-O6 -99°; C4-C5-N7-C8 177°; C5-N7-C8-F9 -88°; hydrogen bond N7-H···O12 2.03 Å | 7.13

**C=CC[C@@H](CO)C(=O)NCC#N**

1: C1-C2-C3-C4 115°; C2-C3-C4-C5 157°; C3-C4-C5-O6 180°; C4-C5-O6-H21 -68°; C3-C4-C7-O8 -113°; hydrogen bond O6-H···O8 2.12 Å | 0.00
2: C1-C2-C3-C4 -119°; C2-C3-C4-C5 70°; C3-C4-C5-O6 -165°; C4-C5-O6-H21 173°; C3-C4-C7-O8 21°; hydrogen bond N9-H···O6 1.96 Å | 7.73
3: C1-C2-C3-C4 5°; C2-C3-C4-C5 74°; C3-C4-C5-O6 -161°; C4-C5-O6-H21 -174°; C3-C4-C7-O8 -2°; hydrogen bond N9-H···O6 2.02 Å | 8.37
4: C1-C2-C3-C4 118°; C2-C3-C4-C5 179°; C3-C4-C5-O6 56°; C4-C5-O6-H21 178°; C3-C4-C7-O8 107°; hydrogen bond N9-H···O6 2.04 Å | 11.02
5: C1-C2-C3-C4 -115°; C2-C3-C4-C5 166°; C3-C4-C5-O6 -167°; C4-C5-O6-H21 81°; C3-C4-C7-O8 2°; hydrogen bond N9-H···O6 2.01 Å | 11.26

**C=CC[C@@H](CO)C(=O)NCO**

1: C1-C2-C3-C4 110°; C2-C3-C4-C5 172°; C3-C4-C5-O6 54°; C4-C5-O6-H20 51°; C3-C4-C7-O8 -75°; hydrogen bond O6-H···O8 2.00 Å | 0.00
2: C1-C2-C3-C4 119°; C2-C3-C4-C5 177°; C3-C4-C5-O6 56°; C4-C5-O6-H20 175°; C3-C4-C7-O8 111°; hydrogen bond N9-H···O6 2.07 Å; hydrogen bond O11-H···O8 2.26 Å | 6.95
3: C1-C2-C3-C4 108°; C2-C3-C4-C5 55°; C3-C4-C5-O6 53°; C4-C5-O6-H20 -176°; C3-C4-C7-O8 80°; hydrogen bond N9-H···O6 2.05 Å; hydrogen bond O11-H···O8 2.25 Å | 7.21
4: C1-C2-C3-C4 -115°; C2-C3-C4-C5 169°; C3-C4-C5-O6 -166°; C4-C5-O6-H20 80°; C3-C4-C7-O8 -4°; hydrogen bond N9-H···O6 2.07 Å; hydrogen bond O11-H···O8 2.27 Å | 7.53
5: C1-C2-C3-C4 -2°; C2-C3-C4-C5 167°; C3-C4-C5-O6 54°; C4-C5-O6-H20 176°; C3-C4-C7-O8 112°; hydrogen bond N9-H···O6 2.16 Å; hydrogen bond O11-H···O8 2.30 Å | 13.01